# Computed deprotonation enthalpies (gas phase, 298.15 K, from a machine-learned potential, ±2 kJ/mol)

## Cc1nc2ccc(C(C)C)cc2[nH]1

ion formed: atom | deprotonation enthalpy (kJ/mol)
Cc1nc2ccc(C(C)C)cc2[n-]1: N | 1432.0

## Cc1nc2ccc(C(F)(F)F)cc2[nH]1

Cc1nc2ccc(C(F)(F)F)cc2[n-]1: N | 1393.4

## Cc1nc2ccc(C3CC3)cc2[nH]1

Cc1nc2ccc(C3CC3)cc2[n-]1: N | 1432.3